Reaction thermochemistry (calculated, gas phase, 298.15 K, from a machine-learned potential, ±3 kJ/mol)

| reaction | type | heat of reaction (kJ/mol) | ΔG (kJ/mol) | log10 K |
| --- | --- | --- | --- | --- |
| C=CCC(=O)CC=C + Br (hydrogen bromide) → C=CCC(=O)CC(C)Br | addition of hydrogen bromide to the C=C bond | -84 | -40 | 7.0 |
| C=CCC(=O)CC=C + C (methane) → C=CCC (1-butene) + C=CCC=O | exchange of groups with methane | 39 | 28 | -4.9 |
| C=CCC(=O)CC=C + O (water) → C=CCC(O)(O)CC=C | hydration of the carbonyl group | -35 | 15 | -2.6 |
| C=CCC(=O)CC=C + CN (methylamine) → C=CCC(CC=C)=NC + O (water) | imine formation with methylamine | -4 | 1 | -0.1 |
| C=CCC(=O)CC=C + O (water) → C=CCC(=O)CC(C)O | addition of water to the C=C bond | -66 | -17 | 3.0 |
| C=CCC(=O)CC=C + C=CC=C (1,3-butadiene) → C=CCC(=O)CC1CC=CCC1 | Diels-Alder reaction with 1,3-butadiene | -171 | -109 | 19.1 |
| C=CCC(=O)CC=C + C#N (hydrogen cyanide) → C=CCC(O)(C#N)CC=C | addition of hydrogen cyanide to the carbonyl group | -56 | -8 | 1.4 |
| C=CCC(=O)CC=C + O (water) → C=CCC(=O)CCCO | addition of water to the C=C bond | -45 | 3 | -0.6 |
| C#Cc1ccc2cc[nH]c2c1 + [H][H] (hydrogen) → C=Cc1ccc2cc[nH]c2c1 | hydrogenation of the C#C bond to C=C | -170 | -133 | 23.3 |
| C#Cc1ccc2cc[nH]c2c1 + O[N+](=O)[O-] (nitric acid) → C#Cc1ccc2cc([N+](=O)[O-])[nH]c2c1 + O (water) | nitration of the aromatic ring with nitric acid | -123 | -117 | 20.5 |
| C#Cc1ccc2cc[nH]c2c1 + ClCl (chlorine) → C#Cc1cc(Cl)c2cc[nH]c2c1 + Cl (hydrogen chloride) | chlorination of the aromatic ring | -125 | -123 | 21.5 |
| C#Cc1ccc2cc[nH]c2c1 + ClCl (chlorine) → C#Cc1ccc2c(Cl)c[nH]c2c1 + Cl (hydrogen chloride) | chlorination of the aromatic ring | -113 | -112 | 19.6 |
| C#Cc1ccc2cc[nH]c2c1 + C (methane) → C#C (acetylene) + Cc1ccc2cc[nH]c2c1 | exchange of groups with methane | 37 | 34 | -6.0 |
| C#Cc1ccc2cc[nH]c2c1 + O[N+](=O)[O-] (nitric acid) → C#Cc1cc2[nH]ccc2cc1[N+](=O)[O-] + O (water) | nitration of the aromatic ring with nitric acid | -111 | -105 | 18.4 |
| COC(=O)c1cc(CO)cc(C(C)C)c1 + O[N+](=O)[O-] (nitric acid) → COC(=O)c1cc(CO)c([N+](=O)[O-])c(C(C)C)c1 + O (water) | nitration of the aromatic ring with nitric acid | -114 | -105 | 18.4 |
| COC(=O)c1cc(CO)cc(C(C)C)c1 + ClCl (chlorine) → COC(=O)c1cc(CO)c(Cl)c(C(C)C)c1 + Cl (hydrogen chloride) | chlorination of the aromatic ring | -123 | -118 | 20.6 |
| COC(=O)c1cc(CO)cc(C(C)C)c1 → COC(=O)c1cc(C=O)cc(C(C)C)c1 + [H][H] (hydrogen) | loss of hydrogen from the alcohol | 58 | 23 | -4.0 |
| COC(=O)c1cc(CO)cc(C(C)C)c1 + O (water) → CC(C)c1cc(CO)cc(C(=O)O)c1 + CO (methanol) | hydrolysis of the C(=O)-O bond | 21 | 15 | -2.7 |
| COC(=O)c1cc(CO)cc(C(C)C)c1 + O[N+](=O)[O-] (nitric acid) → COC(=O)c1cc(CO)cc(C(C)C)c1[N+](=O)[O-] + O (water) | nitration of the aromatic ring with nitric acid | -98 | -91 | 16.0 |
| COC(=O)c1cc(CO)cc(C(C)C)c1 + ClCl (chlorine) → COC(=O)c1cc(C(C)C)cc(CO)c1Cl + Cl (hydrogen chloride) | chlorination of the aromatic ring | -102 | -98 | 17.1 |
| COC(=O)c1cc(CO)cc(C(C)C)c1 + ClCl (chlorine) → COC(=O)c1cc(C(C)C)cc(C(O)Cl)c1 + Cl (hydrogen chloride) | chlorination of a saturated carbon | -138 | -134 | 23.4 |
| COC(=O)c1cc(CO)cc(C(C)C)c1 + C (methane) → CCC (propane) + COC(=O)c1cc(C)cc(CO)c1 | exchange of groups with methane | 17 | 6 | -1.1 |